**Geometry, computed (isolated molecules, Å, at the energy minimum)**

NC(=O)[C@@H]1CCN[C@@H]1[C@@H](O)c1c2ccccc2nc2ocnc12, C16H16N4O3:

39
NC(=O)[C@@H]1CCN[C@@H]1[C@@H](O)c1c2ccccc2nc2ocnc12
H -0.5998 -0.8922 1.2901
C -3.5785 -1.3724 -2.7498
C -0.9497 0.6667 -0.1100
C -1.7699 2.6211 -1.2365
H 1.0616 -0.7019 3.2545
C -0.6336 4.1179 -0.1948
H 3.8799 1.3219 0.4505
H 4.0245 -0.1709 -0.4909
C 3.2056 -0.4899 1.4751
O 0.2997 0.7669 1.9655
C 2.1221 -1.4576 0.9997
H 0.6573 1.5910 1.6067
H 4.1133 -1.0035 1.7840
C -0.0547 -0.0477 0.8677
H 2.8533 0.1260 2.3001
H 2.5814 -2.1838 0.3289
C -1.9539 -1.4490 -0.9654
N -2.5840 2.0586 -2.0628
H -4.2451 -1.8967 -3.4193
C -0.9392 2.0303 -0.2620
C -3.4860 -0.0073 -2.8046
N 1.1329 -1.7074 3.2273
H -4.0660 0.5758 -3.5049
C -1.8292 -0.0332 -0.9908
H -1.3709 -2.0287 -0.2637
C 1.4037 -2.3030 2.0346
H 0.8567 -1.1388 -0.7362
H -0.3235 5.1267 0.0157
C -2.6170 0.6946 -1.9365
N 2.0335 0.5760 -0.2466
H -2.8824 -3.1765 -1.7807
C 3.4040 0.3666 0.2346
H 1.9986 0.7584 -1.2375
H 0.5384 -2.2321 3.8454
C 1.1960 -0.5692 0.1324
O 1.1080 -3.4620 1.7972
C -2.8045 -2.0996 -1.8202
O -1.5604 3.9768 -1.1816
N -0.2223 3.0479 0.3846

Rotational constants (GHz): 0.388, 0.218, 0.159

NC(=O)[C@@H]1CCNC[C@@]1(OCCO)S(=O)(=O)CB(O)O, C9H19BN2O7S:

39
NC(=O)[C@@H]1CCNC[C@@]1(OCCO)S(=O)(=O)CB(O)O
H -0.5986 0.2336 2.7475
S -1.3915 1.1795 0.3122
O -3.6260 2.0230 -1.7270
O 2.1078 2.7510 -0.2930
H 3.2753 0.5203 1.7167
O -2.5521 0.3197 0.1749
H 0.8378 -2.9254 -1.6919
C 1.3099 0.8464 0.9143
O -1.4205 2.2243 1.2942
H -3.6406 1.3130 -1.0706
C -1.0634 1.8651 -1.2727
C -0.3923 -0.5883 2.0492
C 1.8829 -0.7164 2.8021
O -2.1586 3.5017 -2.8158
C -0.2417 -2.7526 -1.6499
H 1.8151 -0.1563 -1.4252
C 1.8864 1.5542 -0.3085
N 2.2154 0.7627 -1.3614
B -2.3758 2.4869 -1.9412
H 2.6324 -1.4022 3.1939
H -0.2782 2.6112 -1.1661
H 2.5431 1.2242 -2.1911
C -0.5887 -2.0593 -0.3548
H -0.5270 -2.1193 -2.4947
H 1.0841 1.6476 1.6186
H 1.7059 0.0630 3.5577
O 0.1786 -0.8498 -0.3495
N 0.6725 -1.4697 2.4984
H 2.6422 -0.8543 0.8090
C 2.3812 -0.0728 1.5223
H 0.3588 -1.9778 3.3139
O -0.9611 -3.9718 -1.6503
H -1.3125 -1.1548 1.9245
H -0.7720 -4.4404 -2.4637
H -0.3001 -2.6817 0.4908
H -1.6542 -1.8407 -0.3185
C 0.0072 0.0527 0.7137
H -2.9788 3.8083 -3.2098
H -0.7029 1.0454 -1.8981

Rotational constants (GHz): 0.366, 0.264, 0.216